## Calculated reaction enthalpies from bond strengths (isolated molecules, 298.15 K, bond dissociation enthalpies in kcal/mol, from a machine-learned potential, ±0.5 kcal/mol)

CCC(C)(C)C(C)(C)C + methane, C -> ethane, CC + CC(C)(C)C(C)(C)C; broken C-C in CCC(C)(C)C(C)(C)C 87.3, C-H in methane, C 104.7; formed C-C in ethane, CC 90.0, C-H in CC(C)(C)C(C)(C)C 101.5; ΔH 192.0 - 191.5 = 0.5 kcal/mol

Fc1ncco1 + hydrogen chloride, Cl -> Fc1nc(Cl)co1 + hydrogen, [H][H]; broken C-H in Fc1ncco1 119.7, Cl-H in hydrogen chloride, Cl 103.0; formed C-Cl in Fc1nc(Cl)co1 100.2, H-H in hydrogen, [H][H] 104.1; ΔH 222.7 - 204.3 = 18.4 kcal/mol